Vibrations of CCC[C@H](CO)[Si](C)(C)C, C8H20OSi, calculated (isolated molecules, harmonic)

Frequencies (harmonic, cm-1): 42, 49, 77, 97, 118, 149, 162, 174, 177, 190, 208, 213, 229, 239, 249, 274, 308, 338, 406, 574, 625, 677, 694, 699, 705, 742, 765, 778, 853, 860, 867, 880, 891, 935, 994, 1036, 1066, 1096, 1130, 1150, 1175, 1234, 1278, 1282, 1284, 1286, 1292, 1327, 1338, 1366, 1400, 1415, 1443, 1457, 1462, 1464, 1469, 1473, 1480, 1488, 1499, 1507, 1515, 1534, 2990, 3007, 3011, 3024, 3025, 3027, 3029, 3032, 3038, 3058, 3076, 3104, 3105, 3107, 3108, 3108, 3111, 3114, 3128, 3854
Zero-point energy: 167.6 kcal/mol
Entropy at 298.15 K (vibrations below 60 cm^-1 counted as 60): 514.3 J/(mol K)
Rotational constants (GHz): 1.425, 0.683, 0.574